## Heats of reaction (computed, gas phase, 298.15 K, from a machine-learned potential, ±0.6 kcal/mol)

reaction	type	heat of reaction (kcal/mol)
C=C(C)C=CC1CC1C#N + O ⇌ C=C(C)CC(O)C1CC1C#N	addition of water to the C=C bond	-6.7
C=C(C)C=CC1CC1C#N + Cl ⇌ C=C(C)CC(Cl)C1CC1C#N	addition of hydrogen chloride to the C=C bond	-10.6
C=C(C)C=CC1CC1C#N + BrBr ⇌ CC(Br)(C=CC1CC1C#N)CBr	addition of bromine to the C=C bond	-24.0
C=C(C)C=CC1CC1C#N + [H][H] ⇌ C=C(C)C=CCCCC#N	opening of the three-membered ring with hydrogen	-34.6
C=C(C)C=CC1CC1C#N + ClCl ⇌ C=C(C=CC1CC1C#N)CCl + Cl	chlorination of a saturated carbon	-25.4
C=C(C)C=CC1CC1C#N + C=C ⇌ CC1=CC(C2CC2C#N)CCC1	Diels-Alder reaction with ethylene	-39.7
C=C(C)C=CC1CC1C#N + Br ⇌ CC(C)(Br)C=CC1CC1C#N	addition of hydrogen bromide to the C=C bond	-13.9
C=C(C)C=CC1CC1C#N + O ⇌ CC(C)(O)C=CC1CC1C#N	addition of water to the C=C bond	-8.2